Bonds broken and formed, calculated (isolated molecules, 298.15 K, bond dissociation enthalpies in kcal/mol, ±0.5 kcal/mol):

CC1CNC(=O)C1 + hydrogen sulfide, S -> methanethiol, CS + O=C1CCCN1
Broken: C-C in CC1CNC(=O)C1 88.1, S-H in hydrogen sulfide, S 90.9
Formed: C-S in methanethiol, CS 74.4, C-H in O=C1CCCN1 98.0
ΔH = 179.0 - 172.4 = 6.6 kcal/mol

CCC1CC(=O)N(O)C1 + hydrogen fluoride, F -> fluoromethane, CF + CC1CC(=O)N(O)C1
Broken: C-C in CCC1CC(=O)N(O)C1 90.1, F-H in hydrogen fluoride, F 136.3
Formed: C-F in fluoromethane, CF 110.3, C-H in CC1CC(=O)N(O)C1 102.0
ΔH = 226.4 - 212.3 = 14.1 kcal/mol